## Enthalpies of isomers of C7H13FO, calculated (gas phase, 298.15 K, ±0.19 kcal/mol)

isomer,ΔH relative to the lowest isomer listed (kcal/mol)
CC[C@@H]1OCCC[C@@H]1F,0.8
CC[C@@H]1OCCC[C@H]1F,0.0